Calculated proton affinities (isolated molecules, 298.15 K, machine-learned potential, ±2 kJ/mol):

CCC1CC(OC)OC1=O:

ion formed           atom  proton affinity (kJ/mol)
CCC1CC(OC)OC1=[OH+]  O     860.6
CCC1CC([OH+]C)OC1=O  O     781.5

CSCN(C)C(=O)CCO:

ion formed           atom  proton affinity (kJ/mol)
C[SH+]CN(C)C(=O)CCO  S     863.9

CS(=O)(=O)CC#CCC(=O)O:

ion formed                 atom  proton affinity (kJ/mol)
CS(=O)(=[OH+])CC#CCC(=O)O  O     868.9
CS(=O)(=O)CC#CCC(O)=[OH+]  O     866.5